Reaction energies (calculated, gas phase, 298.15 K, machine-learned potential, ±0.7 kcal/mol):

{"reaction": "CCc1c[nH]c2cc(C(=O)O)cc([N+](=O)[O-])c12 + O (water) ⇌ CCc1c[nH]c2cc(C(=O)O)ccc12 + O[N+](=O)[O-] (nitric acid)", "type": "reverse of the nitration of the aromatic ring with nitric acid", "delta_h_kcal_per_mol": 27.2}
{"reaction": "CCc1c[nH]c2c(Cl)c(C(=O)O)ccc12 + Cl (hydrogen chloride) ⇌ CCc1c[nH]c2cc(C(=O)O)ccc12 + ClCl (chlorine)", "type": "reverse of the chlorination of the aromatic ring", "delta_h_kcal_per_mol": 25.4}
{"reaction": "CCc1c[nH]c2cc(C(=O)OC)ccc12 + O (water) ⇌ CCc1c[nH]c2cc(C(=O)O)ccc12 + CO (methanol)", "type": "reverse of the esterification with methanol", "delta_h_kcal_per_mol": 4.7}
{"reaction": "CCc1c[nH]c2cc(C)ccc12 + O=CO (formic acid) ⇌ CCc1c[nH]c2cc(C(=O)O)ccc12 + C (methane)", "type": "reverse of the exchange of groups with methane", "delta_h_kcal_per_mol": -11.8}
{"reaction": "ONc1cnc(O)c(Cl)c1 + Cl (hydrogen chloride) ⇌ ONc1ccc(O)nc1 + ClCl (chlorine)", "type": "reverse of the chlorination of the aromatic ring", "delta_h_kcal_per_mol": 26.8}
{"reaction": "ONc1ccc(O)nc1Cl + Cl (hydrogen chloride) ⇌ ONc1ccc(O)nc1 + ClCl (chlorine)", "type": "reverse of the chlorination of the aromatic ring", "delta_h_kcal_per_mol": 31.4}
{"reaction": "O=[N+]([O-])c1cc(O)ncc1NO + O (water) ⇌ ONc1ccc(O)nc1 + O[N+](=O)[O-] (nitric acid)", "type": "reverse of the nitration of the aromatic ring with nitric acid", "delta_h_kcal_per_mol": 27.4}
{"reaction": "O=[N+]([O-])c1nc(O)ccc1NO + O (water) ⇌ ONc1ccc(O)nc1 + O[N+](=O)[O-] (nitric acid)", "type": "reverse of the nitration of the aromatic ring with nitric acid", "delta_h_kcal_per_mol": 29.5}
{"reaction": "CCO (ethanol) + COC(=O)C(O)SC ⇌ CSC(O)C(=O)OCCO + C (methane)", "type": "reverse of the exchange of groups with methane", "delta_h_kcal_per_mol": -5.6}
{"reaction": "C=COC(=O)C(O)SC + O (water) ⇌ CSC(O)C(=O)OCCO", "type": "reverse of the loss of water", "delta_h_kcal_per_mol": -10.1}
{"reaction": "CSC(C)O + O=COCCO ⇌ CSC(O)C(=O)OCCO + C (methane)", "type": "reverse of the exchange of groups with methane", "delta_h_kcal_per_mol": -6.6}
{"reaction": "CSC(O)C(=O)OC(Cl)CO + Cl (hydrogen chloride) ⇌ CSC(O)C(=O)OCCO + ClCl (chlorine)", "type": "reverse of the chlorination of a saturated carbon", "delta_h_kcal_per_mol": 29.4}
{"reaction": "NC(Br)C(Br)B(O)O ⇌ NC=CB(O)O + BrBr (bromine)", "type": "reverse of the addition of bromine to the C=C bond", "delta_h_kcal_per_mol": 20.7}
{"reaction": "NC(Br)CB(O)O ⇌ NC=CB(O)O + Br (hydrogen bromide)", "type": "reverse of the addition of hydrogen bromide to the C=C bond", "delta_h_kcal_per_mol": 14.2}
{"reaction": "NC(O)CB(O)O ⇌ NC=CB(O)O + O (water)", "type": "reverse of the addition of water to the C=C bond", "delta_h_kcal_per_mol": 9.3}
{"reaction": "NC(Cl)CB(O)O ⇌ NC=CB(O)O + Cl (hydrogen chloride)", "type": "reverse of the addition of hydrogen chloride to the C=C bond", "delta_h_kcal_per_mol": 12.5}
{"reaction": "CC=[N+]=[N-] + COc1ccc(C)cc1 ⇌ COc1ccc(CC=[N+]=[N-])cc1 + C (methane)", "type": "reverse of the exchange of groups with methane", "delta_h_kcal_per_mol": -2.7}
{"reaction": "COc1ccc(CC=[N+]=[N-])c([N+](=O)[O-])c1 + O (water) ⇌ COc1ccc(CC=[N+]=[N-])cc1 + O[N+](=O)[O-] (nitric acid)", "type": "reverse of the nitration of the aromatic ring with nitric acid", "delta_h_kcal_per_mol": 29.2}
{"reaction": "COc1ccc(CC=[N+]=[N-])cc1[N+](=O)[O-] + O (water) ⇌ COc1ccc(CC=[N+]=[N-])cc1 + O[N+](=O)[O-] (nitric acid)", "type": "reverse of the nitration of the aromatic ring with nitric acid", "delta_h_kcal_per_mol": 24.8}
{"reaction": "COc1ccc(C(Cl)C=[N+]=[N-])cc1 + Cl (hydrogen chloride) ⇌ COc1ccc(CC=[N+]=[N-])cc1 + ClCl (chlorine)", "type": "reverse of the chlorination of a saturated carbon", "delta_h_kcal_per_mol": 30.1}
{"reaction": "CC (ethane) + CC(C)C1NC1Br ⇌ CC(C)(C)C1NC1Br + C (methane)", "type": "reverse of the exchange of groups with methane", "delta_h_kcal_per_mol": -4.9}
{"reaction": "CC(C)(C)C1NC1(Cl)Br + Cl (hydrogen chloride) ⇌ CC(C)(C)C1NC1Br + ClCl (chlorine)", "type": "reverse of the chlorination of a saturated carbon", "delta_h_kcal_per_mol": 24.0}
{"reaction": "CC(C)(C)C1NC1N + Br (hydrogen bromide) ⇌ CC(C)(C)C1NC1Br + N (ammonia)", "type": "reverse of the exchange of bromine for amino", "delta_h_kcal_per_mol": -1.0}
{"reaction": "CC(C)(C)C1NC1Cl + Br (hydrogen bromide) ⇌ CC(C)(C)C1NC1Br + Cl (hydrogen chloride)", "type": "reverse of the exchange of bromine for chlorine", "delta_h_kcal_per_mol": -1.4}
{"reaction": "CC(C)C1CCC(Oc2ccccc2)C1 ⇌ c1ccc(OC2CCC(C3CC3)C2)cc1 + [H][H] (hydrogen)", "type": "reverse of the opening of the three-membered ring with hydrogen", "delta_h_kcal_per_mol": 37.5}
{"reaction": "ClC1CC1C1CCC(Oc2ccccc2)C1 + Cl (hydrogen chloride) ⇌ c1ccc(OC2CCC(C3CC3)C2)cc1 + ClCl (chlorine)", "type": "reverse of the chlorination of a saturated carbon", "delta_h_kcal_per_mol": 28.1}
{"reaction": "ClC1(C2CCC(Oc3ccccc3)C2)CC1 + Cl (hydrogen chloride) ⇌ c1ccc(OC2CCC(C3CC3)C2)cc1 + ClCl (chlorine)", "type": "reverse of the chlorination of a saturated carbon", "delta_h_kcal_per_mol": 30.5}
{"reaction": "CCCC1CCC(Oc2ccccc2)C1 ⇌ c1ccc(OC2CCC(C3CC3)C2)cc1 + [H][H] (hydrogen)", "type": "reverse of the opening of the three-membered ring with hydrogen", "delta_h_kcal_per_mol": 35.8}
{"reaction": "CC(=O)OCOC(=N)Cc1ccc(C#N)cc1Cl + Cl (hydrogen chloride) ⇌ CC(=O)OCOC(=N)Cc1ccc(C#N)cc1 + ClCl (chlorine)", "type": "reverse of the chlorination of the aromatic ring", "delta_h_kcal_per_mol": 28.9}
{"reaction": "CC(=O)OC(Cl)OC(=N)Cc1ccc(C#N)cc1 + Cl (hydrogen chloride) ⇌ CC(=O)OCOC(=N)Cc1ccc(C#N)cc1 + ClCl (chlorine)", "type": "reverse of the chlorination of a saturated carbon", "delta_h_kcal_per_mol": 28.8}
{"reaction": "CC(=O)O (acetic acid) + N#Cc1ccc(CC(=N)OCO)cc1 ⇌ CC(=O)OCOC(=N)Cc1ccc(C#N)cc1 + O (water)", "type": "reverse of the hydrolysis of the C(=O)-O bond", "delta_h_kcal_per_mol": 2.9}
{"reaction": "CC(=O)OCOC(=N)C(Cl)c1ccc(C#N)cc1 + Cl (hydrogen chloride) ⇌ CC(=O)OCOC(=N)Cc1ccc(C#N)cc1 + ClCl (chlorine)", "type": "reverse of the chlorination of a saturated carbon", "delta_h_kcal_per_mol": 27.1}